# Bond lengths and angles, computed (isolated molecules, atoms numbered as in the SMILES, hydrogens last)

## C[C@@H]1[C@H](C[C@@H](O)NO)O[C@@H]1[Si](C)(C)CNC(=O)NC1CCC1

{"bond": "C1-C2", "length_angstrom": 1.515}
{"bond": "C2-C3", "length_angstrom": 1.543}
{"bond": "C3-C4", "length_angstrom": 1.513}
{"bond": "C4-C5", "length_angstrom": 1.517}
{"bond": "C5-O6", "length_angstrom": 1.413}
{"bond": "C5-N7", "length_angstrom": 1.448}
{"bond": "N7-O8", "length_angstrom": 1.442}
{"bond": "C3-O9", "length_angstrom": 1.452}
{"bond": "O9-C10", "length_angstrom": 1.468}
{"bond": "C10-Si11", "length_angstrom": 1.917}
{"bond": "Si11-C12", "length_angstrom": 1.869}
{"bond": "Si11-C13", "length_angstrom": 1.894}
{"bond": "Si11-C14", "length_angstrom": 1.898}
{"bond": "C14-N15", "length_angstrom": 1.449}
{"bond": "N15-C16", "length_angstrom": 1.355}
{"bond": "C16=O17", "length_angstrom": 1.237}
{"bond": "C16-N18", "length_angstrom": 1.360}
{"bond": "N18-C19", "length_angstrom": 1.441}
{"bond": "C19-C20", "length_angstrom": 1.554}
{"bond": "C20-C21", "length_angstrom": 1.544}
{"bond": "C21-C22", "length_angstrom": 1.545}
{"bond": "C10-C2", "length_angstrom": 1.552}
{"bond": "C22-C19", "length_angstrom": 1.536}

{"angle": "C1-C2-C3", "value_degrees": 117.8}
{"angle": "C1-C2-C10", "value_degrees": 119.4}
{"angle": "C3-C2-C10", "value_degrees": 85.3}
{"angle": "C2-C3-C4", "value_degrees": 118.5}
{"angle": "C2-C3-O9", "value_degrees": 91.8}
{"angle": "C4-C3-O9", "value_degrees": 112.3}
{"angle": "C3-C4-C5", "value_degrees": 112.1}
{"angle": "C4-C5-O6", "value_degrees": 112.3}
{"angle": "C4-C5-N7", "value_degrees": 111.1}
{"angle": "O6-C5-N7", "value_degrees": 110.2}
{"angle": "C5-N7-O8", "value_degrees": 109.5}
{"angle": "C3-O9-C10", "value_degrees": 91.8}
{"angle": "O9-C10-Si11", "value_degrees": 116.6}
{"angle": "O9-C10-C2", "value_degrees": 90.9}

## C[C@@H]1[C@H](C[C@H](O)NO)O[C@@H]1[Si](C)(C)CNC(=O)NC1CCC1

{"bond": "C1-C2", "length_angstrom": 1.516}
{"bond": "C2-C3", "length_angstrom": 1.544}
{"bond": "C3-C4", "length_angstrom": 1.508}
{"bond": "C4-C5", "length_angstrom": 1.514}
{"bond": "C5-O6", "length_angstrom": 1.415}
{"bond": "C5-N7", "length_angstrom": 1.445}
{"bond": "N7-O8", "length_angstrom": 1.440}
{"bond": "C3-O9", "length_angstrom": 1.457}
{"bond": "O9-C10", "length_angstrom": 1.468}
{"bond": "C10-Si11", "length_angstrom": 1.893}
{"bond": "Si11-C12", "length_angstrom": 1.870}
{"bond": "Si11-C13", "length_angstrom": 1.865}
{"bond": "Si11-C14", "length_angstrom": 1.897}
{"bond": "C14-N15", "length_angstrom": 1.472}
{"bond": "N15-C16", "length_angstrom": 1.404}
{"bond": "C16=O17", "length_angstrom": 1.221}
{"bond": "C16-N18", "length_angstrom": 1.358}
{"bond": "N18-C19", "length_angstrom": 1.443}
{"bond": "C19-C20", "length_angstrom": 1.541}
{"bond": "C20-C21", "length_angstrom": 1.546}
{"bond": "C21-C22", "length_angstrom": 1.546}
{"bond": "C10-C2", "length_angstrom": 1.548}
{"bond": "C22-C19", "length_angstrom": 1.549}

{"angle": "C1-C2-C3", "value_degrees": 117.5}
{"angle": "C1-C2-C10", "value_degrees": 118.1}
{"angle": "C3-C2-C10", "value_degrees": 85.1}
{"angle": "C2-C3-C4", "value_degrees": 119.3}
{"angle": "C2-C3-O9", "value_degrees": 91.8}
{"angle": "C4-C3-O9", "value_degrees": 111.5}
{"angle": "C3-C4-C5", "value_degrees": 111.3}
{"angle": "C4-C5-O6", "value_degrees": 107.9}
{"angle": "C4-C5-N7", "value_degrees": 108.7}
{"angle": "O6-C5-N7", "value_degrees": 113.0}
{"angle": "C5-N7-O8", "value_degrees": 106.7}
{"angle": "C3-O9-C10", "value_degrees": 91.2}
{"angle": "O9-C10-Si11", "value_degrees": 112.5}
{"angle": "O9-C10-C2", "value_degrees": 91.2}

## C[Si](C)(C)[C@@H]1O[C@@H]1[N+](=O)[O-]

{"bond": "C1-Si2", "length_angstrom": 1.863}
{"bond": "Si2-C3", "length_angstrom": 1.858}
{"bond": "Si2-C4", "length_angstrom": 1.863}
{"bond": "Si2-C5", "length_angstrom": 1.893}
{"bond": "C5-O6", "length_angstrom": 1.479}
{"bond": "O6-C7", "length_angstrom": 1.374}
{"bond": "C7-N8", "length_angstrom": 1.491}
{"bond": "N8=O9", "length_angstrom": 1.214}
{"bond": "N8-O10", "length_angstrom": 1.224}
{"bond": "C7-C5", "length_angstrom": 1.459}

{"angle": "C1-Si2-C3", "value_degrees": 111.5}
{"angle": "C1-Si2-C4", "value_degrees": 111.5}
{"angle": "C1-Si2-C5", "value_degrees": 105.8}
{"angle": "C3-Si2-C4", "value_degrees": 110.6}
{"angle": "C3-Si2-C5", "value_degrees": 111.9}
{"angle": "C4-Si2-C5", "value_degrees": 105.3}
{"angle": "Si2-C5-O6", "value_degrees": 118.8}
{"angle": "Si2-C5-C7", "value_degrees": 127.8}
{"angle": "O6-C5-C7", "value_degrees": 55.8}
{"angle": "C5-O6-C7", "value_degrees": 61.4}
{"angle": "O6-C7-N8", "value_degrees": 116.5}
{"angle": "O6-C7-C5", "value_degrees": 62.8}
{"angle": "N8-C7-C5", "value_degrees": 119.4}
{"angle": "C7-N8-O9", "value_degrees": 118.9}